# Computed geometry (gas phase, Å, at the energy minimum)

22
C7H9F2NO3
H -0.0315 3.1404 -1.6643
F -2.0957 -2.0752 -1.2291
O 3.1460 -0.6255 2.8080
C -0.6492 -0.2215 -1.0157
C -1.7872 -0.8741 -1.7852
N 2.8089 0.2098 1.9822
H 0.9756 -1.5541 2.4915
C -0.7549 -0.9532 1.2468
H -1.4553 -0.8382 2.0747
H 0.1393 0.9414 -2.6992
H 1.2784 0.9428 0.7114
C -0.2394 1.0532 -1.6919
F -1.3972 -1.1152 -3.0611
H -0.7269 2.3709 -0.1278
C 0.6375 -0.8201 1.7702
H -0.9005 -1.9573 0.8416
C -0.3390 2.2546 -1.1290
O -1.0981 0.0359 0.2982
H -2.6862 -0.2601 -1.7945
O 3.5149 1.1253 1.5778
H 0.1899 -0.9269 -1.0155
C 1.4706 0.1472 1.4110
SMILES: C=C[C@@H](OC/C=C/[N+](=O)[O-])C(F)F

30
C12H13NO4
O 0.7009 -1.5470 -0.5891
H 2.2137 0.4313 -0.6858
H 2.9821 2.7023 -1.2264
C 2.2233 2.5681 -0.4684
H 0.1824 -4.4115 2.0360
O 0.3374 -0.1151 1.2222
C 0.6076 -2.3841 1.6965
O -3.3279 -2.0084 -1.4271
H 0.5378 -2.0958 2.7370
C 1.8018 1.2758 -0.1552
H 0.2551 4.3338 1.6401
C 0.9898 -1.2780 0.7532
H -1.2753 -1.9040 -0.0280
C 1.6764 3.6722 0.1689
C -1.1612 -0.2997 -1.4443
C 0.4187 -3.6434 1.3151
C -0.6893 -1.6130 -0.8974
H -0.8117 -2.3958 -1.6438
N -3.5094 -0.8587 -1.8145
H 2.0708 -1.1202 0.7794
O -4.5853 -0.4040 -2.1801
H 2.0101 4.6679 -0.0830
C 0.8269 1.1025 0.8231
C 0.6907 3.4833 1.1354
H -0.4035 0.4697 -1.5261
H -2.6492 1.0132 -2.2389
C 0.2653 2.2056 1.4630
C -2.3801 0.0455 -1.8527
H 0.4943 -3.9306 0.2758
H -0.4922 2.0381 2.2150
SMILES: C=C[C@@H](OC/C=C\[N+](=O)[O-])Oc1ccccc1

25
C7H11NO5S
O 0.6618 0.3427 -2.7432
H -0.8376 3.3634 0.6223
O 1.1220 2.5565 3.7843
C -0.7899 -0.9048 -0.9384
H -2.0178 1.3743 -0.4424
H 2.1209 -0.6468 -0.5527
C -0.8647 -2.4383 1.0213
O 0.1577 -2.0669 -3.0950
H -0.9940 -3.4257 1.4379
H -0.4964 1.7061 -1.2867
H 0.5066 0.9945 2.0604
C -0.5414 2.3293 0.7386
N 0.4878 2.9724 2.8225
C -0.9271 1.3815 -0.3371
C 1.9574 -1.4000 -1.3178
H -1.6803 -0.6445 -1.5248
H -0.6710 -1.6199 1.6983
O -0.4703 0.0792 -0.0016
H 2.7618 -1.3857 -2.0494
C -0.9564 -2.2424 -0.2915
H 1.8428 -2.3900 -0.8878
O 0.1350 4.1306 2.6602
H -1.1528 -3.0583 -0.9740
S 0.5000 -0.9847 -2.2193
C 0.1459 1.9774 1.8161
SMILES: C=C[C@@H](OC/C=C/[N+](=O)[O-])S(C)(=O)=O